# Conformers, calculated (isolated molecules, atoms numbered as in the SMILES, hydrogens last, machine-learned potential, ±0.1 kcal/mol)

## CC(C)[C@@H](O)C[C@@H]1CC[C@@H]1[C@H](O)OC(=O)c1nc[nH]n1

conformer,shape,energy above the lowest (kcal/mol)
1,C1-C2-C4-O5 49°; C2-C4-O5-H29 -106°; C2-C4-C6-C7 138°; C4-C6-C7-C8 -178°; C9-C10-C11-O12 -48°; hydrogen bond O12-H···O5 1.83 Å,0.00
2,C1-C2-C4-O5 178°; C2-C4-O5-H29 -178°; C2-C4-C6-C7 177°; C4-C6-C7-C8 -76°; C9-C10-C11-O12 73°; hydrogen bond O12-H···O15 2.16 Å,0.19
3,C1-C2-C4-O5 179°; C2-C4-O5-H29 65°; C2-C4-C6-C7 178°; C4-C6-C7-C8 -68°; C9-C10-C11-O12 -176°; hydrogen bond O12-H···O15 2.12 Å,0.24
4,C1-C2-C4-O5 -66°; C2-C4-O5-H29 68°; C2-C4-C6-C7 166°; C4-C6-C7-C8 180°; C9-C10-C11-O12 66°; hydrogen bond O5-H···O15 2.06 Å,0.72
5,C1-C2-C4-O5 -69°; C2-C4-O5-H29 83°; C2-C4-C6-C7 169°; C4-C6-C7-C8 -80°; C9-C10-C11-O12 -44°; hydrogen bond O12-H···O15 2.17 Å,0.90

## CC(C)[C@@H](O)C[C@@H]1CC[C@H]1[C@@H](O)OC(=O)c1nc[nH]n1

conformer,shape,energy above the lowest (kcal/mol)
1,C1-C2-C4-O5 180°; C2-C4-O5-H29 72°; C2-C4-C6-C7 -176°; C4-C6-C7-C8 -160°; C9-C10-C11-O12 117°; hydrogen bond O5-H···O15 1.85 Å; hydrogen bond O12-H···O5 1.73 Å,0.00
2,C1-C2-C4-O5 180°; C2-C4-O5-H29 74°; C2-C4-C6-C7 180°; C4-C6-C7-C8 -70°; C9-C10-C11-O12 49°; hydrogen bond O12-H···O15 2.18 Å,0.63
3,C1-C2-C4-O5 60°; C2-C4-O5-H29 70°; C2-C4-C6-C7 162°; C4-C6-C7-C8 171°; C9-C10-C11-O12 165°; hydrogen bond O12-H···O5 1.84 Å,1.36
4,C1-C2-C4-O5 47°; C2-C4-O5-H29 -63°; C2-C4-C6-C7 154°; C4-C6-C7-C8 41°; C9-C10-C11-O12 52°; hydrogen bond O12-H···O15 2.16 Å,1.49
5,C1-C2-C4-O5 -66°; C2-C4-O5-H29 179°; C2-C4-C6-C7 60°; C4-C6-C7-C8 171°; C9-C10-C11-O12 51°,3.22

## CC(C)[C@@H](O)Cc1cc[nH]c1

conformer,shape,energy above the lowest (kcal/mol)
1,C1-C2-C4-O5 57°; C2-C4-O5-H20 170°; C2-C4-C6-C7 -175°; C4-C6-C7-C8 -77°,0.00
2,C1-C2-C4-O5 -64°; C2-C4-O5-H20 172°; C2-C4-C6-C7 179°; C4-C6-C7-C8 -75°,0.42
3,C1-C2-C4-O5 178°; C2-C4-O5-H20 76°; C2-C4-C6-C7 -65°; C4-C6-C7-C8 86°,0.55
4,C1-C2-C4-O5 63°; C2-C4-O5-H20 178°; C2-C4-C6-C7 60°; C4-C6-C7-C8 67°,1.92

## CC(C)[C@@H](O)NNc1[nH]nnc1SCO[C@@H]1CC[C@@H](C(N)=O)C1

conformer,shape,energy above the lowest (kcal/mol)
1,C1-C2-C4-O5 175°; C2-C4-O5-H32 -126°; C2-C4-N6-N7 -178°; C4-N6-N7-C8 -148°; N6-N7-C8-N9 26°; hydrogen bond O5-H···O22 1.87 Å,0.00
2,C1-C2-C4-O5 49°; C2-C4-O5-H32 -67°; C2-C4-N6-N7 163°; C4-N6-N7-C8 98°; N6-N7-C8-N9 -45°; hydrogen bond N9-H···O5 1.96 Å,5.03
3,C1-C2-C4-O5 -59°; C2-C4-O5-H32 -48°; C2-C4-N6-N7 -73°; C4-N6-N7-C8 -103°; N6-N7-C8-N9 56°; hydrogen bond N6-H···O22 2.12 Å; hydrogen bond N9-H···O5 1.95 Å,6.46
4,C1-C2-C4-O5 -63°; C2-C4-O5-H32 -150°; C2-C4-N6-N7 -174°; C4-N6-N7-C8 103°; N6-N7-C8-N9 -51°; hydrogen bond N9-H···O5 2.07 Å,6.82
5,C1-C2-C4-O5 53°; C2-C4-O5-H32 26°; C2-C4-N6-N7 163°; C4-N6-N7-C8 94°; N6-N7-C8-N9 -49°; hydrogen bond N9-H···O5 1.97 Å,10.83

## CC(C)[C@@H](O)NNc1[nH]nnc1SCO[C@H]1CC[C@H](C(N)=O)C1

conformer,shape,energy above the lowest (kcal/mol)
1,C1-C2-C4-O5 171°; C2-C4-O5-H32 -144°; C2-C4-N6-N7 -177°; C4-N6-N7-C8 102°; N6-N7-C8-N9 -49°; hydrogen bond N9-H···O5 2.05 Å; hydrogen bond N21-H···N10 2.19 Å,0.00
2,C1-C2-C4-O5 70°; C2-C4-O5-H32 54°; C2-C4-N6-N7 72°; C4-N6-N7-C8 -101°; N6-N7-C8-N9 -34°; hydrogen bond N21-H···N11 2.21 Å,2.25
3,C1-C2-C4-O5 -180°; C2-C4-O5-H32 -51°; C2-C4-N6-N7 -57°; C4-N6-N7-C8 -98°; N6-N7-C8-N9 50°; hydrogen bond N9-H···O5 1.96 Å,3.68
4,C1-C2-C4-O5 50°; C2-C4-O5-H32 -67°; C2-C4-N6-N7 168°; C4-N6-N7-C8 98°; N6-N7-C8-N9 -49°; hydrogen bond N9-H···O5 1.97 Å,5.14

## CC(C)[C@@H](OC(=O)[C@H]1CCCS[C@@H]1Cl)S(=O)(=O)Nc1cn[nH]c1

conformer,shape,energy above the lowest (kcal/mol)
1,C1-C2-C4-O5 -56°; C2-C4-O5-C6 -165°; C4-O5-C6-O7 3°; O5-C6-C8-C9 102°; C2-C4-S15-O16 27°; C6 on C8 equatorial; Cl14 on C13 equatorial; hydrogen bond N18-H···O7 2.20 Å,0.00
2,C1-C2-C4-O5 67°; C2-C4-O5-C6 -125°; C4-O5-C6-O7 9°; O5-C6-C8-C9 -73°; C2-C4-S15-O16 -81°,3.11
3,C1-C2-C4-O5 60°; C2-C4-O5-C6 -140°; C4-O5-C6-O7 8°; O5-C6-C8-C9 109°; C2-C4-S15-O16 -159°; C6 on C8 equatorial; Cl14 on C13 equatorial,4.16
4,C1-C2-C4-O5 168°; C2-C4-O5-C6 -164°; C4-O5-C6-O7 4°; O5-C6-C8-C9 103°; C2-C4-S15-O16 21°; C6 on C8 equatorial; Cl14 on C13 equatorial; hydrogen bond N18-H···O7 2.06 Å,5.00
5,C1-C2-C4-O5 50°; C2-C4-O5-C6 72°; C4-O5-C6-O7 -5°; O5-C6-C8-C9 -77°; C2-C4-S15-O16 -149°; C6 on C8 equatorial; Cl14 on C13 equatorial; hydrogen bond N18-H···O7 2.05 Å,5.65